Calculated positions (Å) and forces (kJ/mol/Å, ±0.9), one bond to hydrogen stretched or pressed. Atoms in the order of the SMILES, hydrogens last

molecule                     bond     relaxed length (Å)  length (Å)  force on H, away from its neighbour (kJ/mol/Å)  energy above the relaxed shape (kJ/mol)
C[C@@H]1CC[C@@H]1[S@@](C)=O  C1–H10   1.090               1.200       -255.7                                          15.6
C=CO[C@@H](/C=C/CC)P(C)C     C11–H27  1.090               1.307       -382.3                                          51.0
C=C(C)COCOCS                 C6–H17   1.090               1.002       360.6                                           14.5

## C[C@@H]1CC[C@@H]1[S@@](C)=O

atom  x (Å)   y (Å)   z (Å)   Fx (kJ/mol/Å)  Fy (kJ/mol/Å)  Fz (kJ/mol/Å)
C1    0.084   -0.027  2.206   -106.4         -75.6          185.4
C2    -0.928  0.047   1.077   -2.7           -4.2           11.4
C3    -1.367  -1.346  0.558   0.0            0.5            -0.9
C4    -0.352  -1.212  -0.601  0.0            -1.5           1.5
C5    -0.323  0.305   -0.330  1.2            0.4            -2.1
S6    1.269   1.128   -0.401  1.2            2.0            0.3
C7    1.462   0.973   -2.181  1.0            -0.6           0.6
O8    1.032   2.565   -0.115  -0.1           -1.6           -0.2
H9    0.521   0.949   2.411   -3.8           -0.8           8.3
H10   -0.451  -0.421  3.205   115.5          83.3           -212.4
H11   0.895   -0.716  1.967   -3.7           -4.0           8.5
H12   -1.733  0.728   1.342   -1.2           0.9            -0.2
H13   -2.392  -1.343  0.194   0.5            -0.2           -0.1
H14   -1.231  -2.181  1.243   0.0            1.2            0.0
H15   -0.664  -1.531  -1.592  -0.1           -0.2           -1.3
H16   0.604   -1.679  -0.361  -0.7           0.1            0.2
H17   -1.002  0.872   -0.969  0.6            -0.4           1.4
H18   0.627   1.475   -2.666  -0.4           1.0            -0.6
H19   2.398   1.460   -2.444  -1.0           -0.2           0.2
H20   1.500   -0.081  -2.452  0.2            0.0            -0.4

## C=CO[C@@H](/C=C/CC)P(C)C

atom  x (Å)   y (Å)   z (Å)   Fx (kJ/mol/Å)  Fy (kJ/mol/Å)  Fz (kJ/mol/Å)
C1    1.025   2.591   0.335   -0.5           5.0            0.9
C2    -0.158  2.283   -0.196  1.4            0.9            0.7
O3    -0.536  1.118   -0.785  -2.4           0.1            0.8
C4    0.471   0.134   -0.986  0.2            2.2            0.4
C5    0.761   -0.674  0.242   -0.3           -1.4           1.2
C6    0.034   -0.654  1.359   2.8            -2.8           -0.4
C7    0.337   -1.471  2.575   1.3            3.5            0.0
C8    0.647   -0.590  3.784   1.1            -2.7           1.5
P9    -0.016  -1.006  -2.377  -4.8           -7.8           -15.7
C10   -0.373  0.254   -3.664  1.2            -2.5           -0.7
C11   -1.725  -1.408  -1.851  -135.3         -181.5         -239.8
H12   1.849   1.898   0.391   1.2            -1.0           0.5
H13   1.157   3.580   0.745   -0.4           -3.7           -1.4
H14   -0.978  2.986   -0.208  -1.4           0.2            -0.3
H15   1.388   0.631   -1.326  -1.3           -1.6           0.0
H16   1.615   -1.339  0.162   -0.7           0.5            0.3
H17   -0.813  0.021   1.417   -1.6           1.2            0.4
H18   1.177   -2.136  2.369   0.4            0.0            -0.3
H19   -0.521  -2.106  2.808   -2.5           -1.6           0.5
H20   1.524   0.027   3.593   0.0            0.2            0.1
H21   -0.188  0.076   4.001   -0.4           0.5            0.1
H22   0.837   -1.193  4.672   -0.6           1.4            -2.1
H23   -1.043  1.027   -3.294  -0.8           0.6            0.0
H24   -0.829  -0.240  -4.522  0.4            -0.1           1.6
H25   0.559   0.710   -3.998  0.0            0.5            0.7
H26   -2.315  -0.511  -1.673  -11.4          -6.6           -13.2
H27   -2.290  -2.123  -2.788  163.3          209.4          275.0
H28   -1.692  -2.006  -0.941  -8.9           -12.7          -11.0

## C=C(C)COCOCS

atom  x (Å)   y (Å)   z (Å)   Fx (kJ/mol/Å)  Fy (kJ/mol/Å)  Fz (kJ/mol/Å)
C1    -0.410  2.628   -0.049  2.3            -1.8           1.1
C2    0.517   1.731   0.295   -2.0           2.6            -0.3
C3    1.981   1.927   0.046   -1.6           1.2            -1.1
C4    0.124   0.451   0.974   -2.5           -2.3           -1.1
O5    0.555   -0.702  0.246   6.1            -3.1           10.6
C6    -0.149  -0.896  -0.946  13.2           -286.8         183.4
O7    -1.493  -1.244  -0.735  -5.9           -8.1           4.2
C8    -1.674  -2.389  0.062   -2.3           2.0            -3.2
S9    -1.005  -3.931  -0.622  -0.9           -0.4           -0.4
H10   -0.140  3.567   -0.514  0.0            0.4            -0.7
H11   -1.459  2.446   0.139   -0.8           -0.2           -0.6
H12   2.378   1.118   -0.566  0.6            -0.4           -0.4
H13   2.533   1.913   0.987   1.1            -0.6           1.5
H14   2.172   2.874   -0.455  0.2            0.0            -0.5
H15   -0.956  0.416   1.128   1.5            0.2            -0.2
H16   0.620   0.369   1.941   0.3            0.1            0.0
H17   -0.183  -0.061  -1.499  -11.0          301.1          -198.1
H18   0.376   -1.694  -1.471  -0.9           -3.5           3.8
H19   -2.748  -2.533  0.133   0.9            -0.4           0.5
H20   -1.252  -2.249  1.054   0.8            0.2            1.7
H21   0.220   -3.812  -0.100  0.8            0.1            -0.2